Computed enthalpies of homolysis (gas phase, 298.15 K, ±0.5 kcal/mol)

Cc1cccc(S)c1:

bond	radicals formed	enthalpy of homolysis (kcal/mol)
C-C	[CH3] (methyl radical) + Sc1c[c]ccc1	103.2
C-S	Cc1c[c]ccc1 + [SH] (sulfanyl radical)	87.6
C-H	[CH2]c1cccc(S)c1 + [H] (hydrogen atom)	89.7
C-H	Cc1[c]ccc(S)c1 + [H] (hydrogen atom)	113.3
C-H	Cc1c[c]cc(S)c1 + [H] (hydrogen atom)	112.4
C-H	Cc1cc[c]c(S)c1 + [H] (hydrogen atom)	113.1
S-H	Cc1cccc([S])c1 + [H] (hydrogen atom)	80.3
C-H	Cc1[c]c(S)ccc1 + [H] (hydrogen atom)	112.6

Cc1cccc([N+](=O)[O-])c1:

bond	radicals formed	enthalpy of homolysis (kcal/mol)
C-C	[CH3] (methyl radical) + O=[N+]([O-])c1c[c]ccc1	104.3
C-H	[CH2]c1cccc([N+](=O)[O-])c1 + [H] (hydrogen atom)	90.2
C-H	Cc1[c]ccc([N+](=O)[O-])c1 + [H] (hydrogen atom)	113.2
C-H	Cc1c[c]cc([N+](=O)[O-])c1 + [H] (hydrogen atom)	113.3
C-H	Cc1cc[c]c([N+](=O)[O-])c1 + [H] (hydrogen atom)	115.8
C-H	Cc1[c]c([N+](=O)[O-])ccc1 + [H] (hydrogen atom)	115.3
C-N	Cc1c[c]ccc1 + O=[N+][O-]	73.8

ClCc1cccc(-c2ccccc2)c1:

bond	radicals formed	enthalpy of homolysis (kcal/mol)
C-Cl	[Cl] (chlorine atom) + [CH2]c1cccc(-c2ccccc2)c1	71.8
C-C	[CH2]Cl + [c]1cccc(-c2ccccc2)c1	100.8
C-C	ClCc1c[c]ccc1 + [c]1ccccc1 (phenyl radical)	118.2
C-H	Cl[CH]c1cccc(-c2ccccc2)c1 + [H] (hydrogen atom)	86.4
C-H	ClCc1[c]ccc(-c2ccccc2)c1 + [H] (hydrogen atom)	113.4
C-H	ClCc1c[c]cc(-c2ccccc2)c1 + [H] (hydrogen atom)	112.8
C-H	ClCc1cc[c]c(-c2ccccc2)c1 + [H] (hydrogen atom)	112.9
C-H	ClCc1cccc(-c2[c]cccc2)c1 + [H] (hydrogen atom)	112.7
C-H	ClCc1cccc(-c2c[c]ccc2)c1 + [H] (hydrogen atom)	112.7
C-H	ClCc1cccc(-c2cc[c]cc2)c1 + [H] (hydrogen atom)	113.0
C-H	ClCc1[c]c(-c2ccccc2)ccc1 + [H] (hydrogen atom)	113.0

ClCc1cccc(-c2ccco2)c1:

bond	radicals formed	enthalpy of homolysis (kcal/mol)
C-Cl	[Cl] (chlorine atom) + [CH2]c1cccc(-c2ccco2)c1	71.6
C-C	[CH2]Cl + [c]1cccc(-c2ccco2)c1	100.8
C-C	ClCc1c[c]ccc1 + [c]1ccco1	127.8
C-H	Cl[CH]c1cccc(-c2ccco2)c1 + [H] (hydrogen atom)	86.4
C-H	ClCc1[c]ccc(-c2ccco2)c1 + [H] (hydrogen atom)	113.6
C-H	ClCc1c[c]cc(-c2ccco2)c1 + [H] (hydrogen atom)	113.0
C-H	ClCc1cc[c]c(-c2ccco2)c1 + [H] (hydrogen atom)	113.1
C-H	ClCc1cccc(-c2[c]cco2)c1 + [H] (hydrogen atom)	119.7
C-H	ClCc1cccc(-c2c[c]co2)c1 + [H] (hydrogen atom)	120.0
C-H	ClCc1cccc(-c2cc[c]o2)c1 + [H] (hydrogen atom)	120.0
C-H	ClCc1[c]c(-c2ccco2)ccc1 + [H] (hydrogen atom)	113.2